Computed conformers (isolated molecules, atoms numbered as in the SMILES, hydrogens last, from a machine-learned potential, ±0.4 kJ/mol)

**C[C@H]1NCNC[C@@H]1B(O)O**

| conformer | shape | energy above the lowest (kJ/mol) |
| --- | --- | --- |
| 1 | C6-C7-B8-O9 -26°; C7-B8-O9-H22 -8°; C7-B8-O10-H23 177°; C1 on C2 axial; B8 on C7 axial; hydrogen bond O9-H···N5 1.95 Å | 0.00 |
| 2 | C6-C7-B8-O9 84°; C7-B8-O9-H22 -177°; C7-B8-O10-H23 9°; C1 on C2 axial; B8 on C7 axial; hydrogen bond O10-H···N3 1.97 Å | 0.22 |
| 3 | C6-C7-B8-O9 -65°; C7-B8-O9-H22 0°; C7-B8-O10-H23 1°; C1 on C2 equatorial; B8 on C7 equatorial | 12.33 |
| 4 | C6-C7-B8-O9 -94°; C7-B8-O9-H22 8°; C7-B8-O10-H23 2°; C1 on C2 axial; B8 on C7 axial; hydrogen bond O9-H···N3 1.98 Å | 13.87 |

**C[C@H]1NCNC[C@@H]1P(C)C**

| conformer | shape | energy above the lowest (kJ/mol) |
| --- | --- | --- |
| 1 | C6-C7-P8-C9 143°; C1 on C2 equatorial; P8 on C7 equatorial | 0.00 |
| 2 | C6-C7-P8-C9 50°; C1 on C2 equatorial; P8 on C7 equatorial | 0.32 |
| 3 | C6-C7-P8-C9 -96°; C1 on C2 equatorial; P8 on C7 equatorial | 6.31 |
| 4 | C6-C7-P8-C9 46°; C1 on C2 equatorial; P8 on C7 equatorial | 10.59 |
| 5 | C6-C7-P8-C9 -46°; C1 on C2 equatorial; P8 on C7 equatorial | 12.54 |

**C[C@H]1NCOC[C@H]1CC#N**

| conformer | shape | energy above the lowest (kJ/mol) |
| --- | --- | --- |
| 1 | C6-C7-C8-C9 73°; C1 on C2 equatorial; C8 on C7 axial | 0.00 |
| 2 | C6-C7-C8-C9 179°; C1 on C2 axial; C8 on C7 equatorial | 2.11 |
| 3 | C6-C7-C8-C9 -62°; C1 on C2 equatorial; C8 on C7 axial | 3.12 |
| 4 | C6-C7-C8-C9 -66°; C1 on C2 axial; C8 on C7 equatorial | 4.43 |
| 5 | C6-C7-C8-C9 -156°; C1 on C2 equatorial; C8 on C7 axial | 5.35 |

**C[C@H]1NCOC[C@@H]1CC#N**

| conformer | shape | energy above the lowest (kJ/mol) |
| --- | --- | --- |
| 1 | C6-C7-C8-C9 -67°; C1 on C2 equatorial; C8 on C7 equatorial | 0.00 |
| 2 | C6-C7-C8-C9 58°; C1 on C2 equatorial; C8 on C7 equatorial | 1.49 |
| 3 | C6-C7-C8-C9 157°; C1 on C2 equatorial; C8 on C7 equatorial | 3.91 |
| 4 | C6-C7-C8-C9 -67°; C1 on C2 equatorial; C8 on C7 equatorial | 11.86 |
| 5 | C6-C7-C8-C9 58°; C1 on C2 equatorial; C8 on C7 equatorial | 14.26 |

**C[C@H]1NCS[C@H](S(N)(=O)=O)[C@]1(C[C@@H](O)OC(F)(F)F)[N+](=O)[O-]**

| conformer | shape | energy above the lowest (kJ/mol) |
| --- | --- | --- |
| 1 | S5-C6-S7-N8 58°; C6-S7-N8-H31 -97°; C6-C11-C12-C13 -55°; C11-C12-C13-O14 61°; C12-C13-O14-H36 -174°; C1 on C2 equatorial; S7 on C6 axial; C12 on C11 axial; N20 on C11 equatorial | 0.00 |
| 2 | S5-C6-S7-N8 53°; C6-S7-N8-H31 77°; C6-C11-C12-C13 62°; C11-C12-C13-O14 73°; C12-C13-O14-H36 180°; C1 on C2 equatorial; S7 on C6 axial; C12 on C11 axial; N20 on C11 equatorial; hydrogen bond N3-H···O14 2.05 Å | 6.72 |
| 3 | S5-C6-S7-N8 57°; C6-S7-N8-H31 -96°; C6-C11-C12-C13 63°; C11-C12-C13-O14 74°; C12-C13-O14-H36 179°; C1 on C2 equatorial; S7 on C6 axial; C12 on C11 axial; N20 on C11 equatorial; hydrogen bond N3-H···O14 2.05 Å | 7.03 |
| 4 | S5-C6-S7-N8 -31°; C6-S7-N8-H31 -93°; C6-C11-C12-C13 -53°; C11-C12-C13-O14 73°; C12-C13-O14-H36 -160° | 11.42 |
| 5 | S5-C6-S7-N8 -21°; C6-S7-N8-H31 -55°; C6-C11-C12-C13 -64°; C11-C12-C13-O14 67°; C12-C13-O14-H36 -170°; hydrogen bond N8-H···N3 2.21 Å | 20.47 |

**C[C@H]1NCS[C@H](S(N)(=O)=O)[C@@]1(C[C@H](O)OC(F)(F)F)[N+](=O)[O-]**

| conformer | shape | energy above the lowest (kJ/mol) |
| --- | --- | --- |
| 1 | S5-C6-S7-N8 60°; C6-S7-N8-H31 72°; C6-C11-C12-C13 55°; C11-C12-C13-O14 -61°; C12-C13-O14-H36 -43°; C1 on C2 equatorial; S7 on C6 axial; C12 on C11 equatorial; N20 on C11 axial; hydrogen bond N3-H···O21 2.26 Å; hydrogen bond O14-H···O9 1.87 Å | 0.00 |
| 2 | S5-C6-S7-N8 72°; C6-S7-N8-H31 -112°; C6-C11-C12-C13 -59°; C11-C12-C13-O14 -71°; C12-C13-O14-H36 173° | 19.13 |
| 3 | S5-C6-S7-N8 -174°; C6-S7-N8-H31 -103°; C6-C11-C12-C13 -58°; C11-C12-C13-O14 -72°; C12-C13-O14-H36 173° | 24.77 |
| 4 | S5-C6-S7-N8 75°; C6-S7-N8-H31 118°; C6-C11-C12-C13 -170°; C11-C12-C13-O14 -169°; C12-C13-O14-H36 172° | 26.52 |
| 5 | S5-C6-S7-N8 56°; C6-S7-N8-H31 -95°; C6-C11-C12-C13 -91°; C11-C12-C13-O14 130°; C12-C13-O14-H36 -63°; C1 on C2 equatorial; S7 on C6 axial; C12 on C11 equatorial; N20 on C11 axial; hydrogen bond N3-H···O22 2.21 Å; hydrogen bond O14-H···O10 1.94 Å | 29.39 |